# Calculated reaction energies (isolated molecules, 298.15 K, ±0.02 eV)

reaction                                                                                     type                                                heat of reaction (eV)
NCCC(Cl)CN + water (O) -> NCCC(O)CN + hydrogen chloride (Cl)                                 exchange of chlorine for hydroxyl                   0.131
NCCC(Cl)CN -> NC=CCCN + hydrogen chloride (Cl)                                               loss of hydrogen chloride                           0.459
NCCC(Cl)CN + chlorine (ClCl) -> NCC(Cl)C(Cl)CN + hydrogen chloride (Cl)                      chlorination of a saturated carbon                  -1.297
NCCC(Cl)CN + methane (C) -> CCCN + NCCCl                                                     exchange of groups with methane                     0.293
O=C(O)CC(Cl)Cl + chlorine (ClCl) -> O=C(O)CC(Cl)(Cl)Cl + hydrogen chloride (Cl)              chlorination of a saturated carbon                  -0.909
O=C(O)CC(Cl)Cl + chlorine (ClCl) -> O=C(O)C(Cl)C(Cl)Cl + hydrogen chloride (Cl)              chlorination of a saturated carbon                  -0.994
O=C(O)CC(Cl)Cl + methylamine (CN) -> CNC(=O)CC(Cl)Cl + water (O)                             condensation of the acid with methylamine           -0.344
O=C(O)CC(Cl)Cl + methanol (CO) -> COC(=O)CC(Cl)Cl + water (O)                                esterification with methanol                        -0.234
O=CC(Cl)CCCO + hydrogen ([H][H]) -> OCCCC(Cl)CO                                              hydrogenation of the C=O bond                       -0.886
O=CC(Cl)CCCO + methane (C) -> formaldehyde (C=O) + CC(Cl)CCCO                                exchange of groups with methane                     0.335
O=CC(Cl)CCCO + methanol (CO) -> COC(O)C(Cl)CCCO                                              addition of methanol to the carbonyl group          -0.561
O=CC(Cl)CCCO + hydrogen cyanide (C#N) -> N#CC(O)C(Cl)CCCO                                    addition of hydrogen cyanide to the carbonyl group  -0.640
O=CCC(Cl)C(F)F + hydroxylamine (NO) -> ON=CCC(Cl)C(F)F + water (O)                           oxime formation                                     -0.553
O=CCC(Cl)C(F)F + hydrogen cyanide (C#N) -> N#CC(O)CC(Cl)C(F)F                                addition of hydrogen cyanide to the carbonyl group  -0.552
O=CCC(Cl)C(F)F + methane (C) -> CC(Cl)CC=O + FCF                                             exchange of groups with methane                     0.220
O=CCC(Cl)C(F)F + hydrogen ([H][H]) -> OCCC(Cl)C(F)F                                          hydrogenation of the C=O bond                       -0.811
O=[N+]([O-])CC(Cl)CF + water (O) -> O=[N+]([O-])CC(O)CF + hydrogen chloride (Cl)             exchange of chlorine for hydroxyl                   0.072
O=[N+]([O-])CC(Cl)CF -> O=[N+]([O-])C=CCF + hydrogen chloride (Cl)                           loss of hydrogen chloride                           0.639
O=[N+]([O-])CC(Cl)CF -> O=[N+]([O-])CC=CF + hydrogen chloride (Cl)                           loss of hydrogen chloride                           0.602
O=[N+]([O-])CC(Cl)CF + chlorine (ClCl) -> O=[N+]([O-])CC(Cl)C(F)Cl + hydrogen chloride (Cl)  chlorination of a saturated carbon                  -1.251
OC(Cl)CCl + water (O) -> OC(O)CCl + hydrogen chloride (Cl)                                   exchange of chlorine for hydroxyl                   -0.038
OC(Cl)CCl -> C=C(O)Cl + hydrogen chloride (Cl)                                               loss of hydrogen chloride                           0.590
OC(Cl)CCl -> O=C(Cl)CCl + hydrogen ([H][H])                                                  loss of hydrogen from the alcohol                   0.640
OC(Cl)CCl -> ClC=CCl + water (O)                                                             loss of water                                       0.663